**Geometry, computed (isolated molecules, Å, at the energy minimum)**

26
C11H12N2O
C -1.56 -1.55 2.05
O -1.73 2.62 -0.66
N -2.27 1.54 -2.57
H -2.61 -1.28 2.00
H 2.46 -1.85 -0.01
H 2.06 -2.60 2.33
H 0.38 -3.22 4.03
C 0.02 1.52 -1.83
H 0.19 1.23 0.34
C -1.39 1.96 -1.62
H 0.24 0.95 -2.72
N -1.19 -2.28 3.11
C -0.69 -1.15 1.05
H 2.51 0.07 -1.35
C 0.09 -2.63 3.17
H -3.22 1.87 -2.51
H -1.08 -0.58 0.21
C 0.77 1.12 -0.56
H 2.03 2.43 -1.82
C 0.66 -1.50 1.12
C 1.66 -1.14 0.11
C 1.04 -2.28 2.22
C 1.70 -0.03 -0.63
H -1.96 1.09 -3.41
C 1.11 2.39 -1.26
H 0.78 3.31 -0.80

Structure: NC(=O)[C@H]1C[C@@H]1/C=C\c1ccncc1

40
C16H16FN3O2S2
C 2.16 0.84 -1.96
N -1.83 -0.43 -0.38
C -1.33 -1.78 3.08
C 1.22 -0.67 2.84
S 0.21 2.67 -1.12
H 2.19 -0.21 2.77
F 3.44 2.37 -3.21
H -0.18 0.61 0.14
C -0.36 -2.00 4.08
H -2.70 -0.09 -0.76
H -0.25 4.02 -3.00
C -2.65 -2.24 3.24
N 0.58 0.44 0.78
H -4.62 -2.27 2.39
H -0.71 -1.33 -3.39
H -2.92 -2.78 4.14
C -1.04 -1.11 -1.31
H 1.41 0.05 -2.06
N -3.27 -1.37 1.11
C 0.89 -1.47 3.94
H 1.65 -1.64 4.70
H 3.10 0.36 -1.67
C -1.00 -1.04 1.91
O -0.15 -1.87 -0.98
C 1.77 1.03 0.47
C 0.30 -0.43 1.84
H -0.63 -2.58 4.95
H -1.20 0.31 -2.90
C 1.78 1.81 -0.84
O 2.80 0.93 1.10
C -1.36 -0.76 -2.74
S 0.96 2.28 -4.04
C 2.39 1.47 -3.32
C 0.62 3.44 -2.70
H 2.57 2.56 -0.73
H -2.40 -1.00 -2.96
H 2.68 0.71 -4.04
C -3.58 -1.98 2.28
C -2.03 -0.97 0.93
H 1.47 4.11 -2.57

Structure: CC(=O)Nc1nccc2cccc(NC(=O)[C@H]3C[C@H](F)SCS3)c12

40
C16H16FN3O2S2
H -1.37 2.48 2.34
C -1.41 3.89 0.75
O -2.88 -1.38 -1.37
C 1.28 -0.25 0.49
O 1.06 2.57 1.14
F -0.42 3.51 -1.36
C 2.53 0.32 0.37
C 2.25 -3.86 0.76
H -1.55 5.13 -0.99
H -3.59 1.08 -1.36
C 2.35 -2.46 0.56
H -0.00 -2.27 -2.20
H -1.84 1.31 -1.43
N -1.30 -1.82 0.18
H -2.27 4.37 1.22
H 0.02 -0.54 -1.92
C 3.62 -1.84 0.47
H 4.51 -2.45 0.50
C -0.63 -1.38 -2.16
H -0.76 0.06 0.64
C 1.16 -1.69 0.50
H -0.50 4.40 1.07
H 4.65 0.01 0.25
C -1.54 4.06 -0.75
H 3.14 -4.45 0.84
S -2.74 1.42 0.81
C -0.06 -2.44 0.47
C -2.76 1.68 -0.98
S -3.03 3.38 -1.48
C -1.71 -1.54 -1.12
C 0.09 1.86 0.97
C 3.69 -0.48 0.34
H 0.89 -5.48 1.08
C 1.01 -4.43 0.87
H -2.07 -2.20 0.72
N -0.13 -3.73 0.68
C -1.31 2.44 1.25
H -1.10 -1.22 -3.12
H 2.61 1.39 0.35
N 0.13 0.54 0.62

Structure: CC(=O)Nc1nccc2cccc(NC(=O)[C@H]3C[C@@H](F)SCS3)c12

22
C8H11NO2
H -0.77 0.71 1.74
C 3.38 1.34 -1.55
C -1.98 -0.64 0.22
C -0.62 -0.04 0.01
C 2.22 1.19 -0.73
H 3.79 0.29 -3.48
H 2.00 1.69 0.20
H -3.07 -1.85 1.64
H -2.16 -1.39 -0.54
H -1.31 -1.93 1.81
H -2.01 -0.58 3.55
H -2.98 0.32 2.62
N -2.11 -0.19 2.62
H -2.74 0.14 0.10
H -0.27 -0.96 -1.83
C 1.41 0.29 -1.36
O -0.18 0.82 0.96
C -2.14 -1.26 1.61
O 2.01 -0.13 -2.52
C 0.12 -0.29 -1.08
H 4.24 1.96 -1.37
C 3.20 0.52 -2.61

Structure: NCC/C(O)=C/c1ccco1